Geometry (computed, isolated molecules, Å, at the energy minimum)

10
C3H5NO
H -0.1042 1.8211 -0.1167
C -0.8111 -0.6334 -1.1559
H -0.7598 -0.7789 -2.2229
C -0.2552 -0.7175 0.1736
C 0.7581 0.2819 0.6721
H -0.3179 -1.6454 0.7300
H 0.5506 0.5137 1.7213
H 1.7577 -0.1478 0.6168
N -1.6021 -0.1483 -0.3064
O 0.7838 1.4545 -0.1121

Structure: OC[C@@H]1C=N1